Relaxed molecules: calculated positions (Å); atoms in the order of the SMILES, hydrogens last

17
C7H8O2
C -1.158 -2.653 -1.881
C -0.835 -1.496 -1.776
C -0.406 -0.106 -1.629
C 0.879 0.028 -0.797
C 0.701 -0.528 0.581
C 0.325 0.140 1.678
C 0.008 1.578 1.699
O -0.160 2.300 0.745
O -0.097 2.033 2.967
H -1.454 -3.667 -1.980
H -1.197 0.475 -1.154
H -0.239 0.324 -2.617
H 1.679 -0.518 -1.296
H 1.142 1.081 -0.753
H 0.880 -1.591 0.693
H 0.244 -0.372 2.626
H -0.315 2.971 2.896

Bonds of each atom but hydrogen, with their lengths:
C1: C2 1.206, H10 1.061
C2: C1 1.206, C3 1.462
C3: C2 1.462, C4 1.537, H11 1.090, H12 1.090
C4: C3 1.537, C5 1.497, H13 1.090, H14 1.086
C5: C4 1.497, C6 1.338, H15 1.084
C6: C5 1.338, C7 1.473, H16 1.080
C7: C6 1.473, O8 1.208, O9 1.351
O8: C7 1.208
O9: C7 1.351, H17 0.966

Double bonds: C5=C6, C7=O8
Triple bond: C1#C2

C5=C6 Z: C4 and C7 on the same side

SMILES: C#CCC/C=C\C(=O)O

---

24
C8H11NO2S2
C -0.704 2.092 0.124
S -1.293 2.040 -1.571
O -0.124 1.678 -2.424
C -2.307 0.541 -1.429
C -1.576 -0.635 -0.813
O -2.022 -1.223 0.159
N -0.410 -0.955 -1.425
C 0.505 -1.875 -0.765
C 1.238 -1.225 0.370
C 0.851 -1.148 1.680
C 1.729 -0.356 2.469
C 2.763 0.161 1.740
S 2.675 -0.318 0.100
H -0.070 2.972 0.199
H -0.129 1.196 0.349
H -1.559 2.186 0.792
H -2.617 0.328 -2.452
H -3.178 0.776 -0.821
H -0.022 -0.241 -2.036
H -0.078 -2.708 -0.380
H 1.197 -2.256 -1.514
H -0.045 -1.628 2.046
H 1.603 -0.180 3.526
H 3.575 0.780 2.081

Bonds of each atom but hydrogen, with their lengths:
C1: S2 1.795, H14 1.087, H15 1.088, H16 1.089
S2: C1 1.795, O3 1.492, C4 1.815
O3: S2 1.492
C4: S2 1.815, C5 1.516, H17 1.090, H18 1.088
C5: C4 1.516, O6 1.220, N7 1.355
O6: C5 1.220
N7: C5 1.355, C8 1.456, H19 1.017
C8: N7 1.456, C9 1.499, H20 1.087, H21 1.089
C9: C8 1.499, C10 1.368, S13 1.721
C10: C9 1.368, C11 1.422, H22 1.080
C11: C10 1.422, C12 1.367, H23 1.079
C12: C11 1.367, S13 1.711, H24 1.076
S13: C9 1.721, C12 1.711

Double bonds: S2=O3, C5=O6
Aromatic bonds: C9:C10, C9:S13, C10:C11, C11:C12, C12:S13

SMILES: C[S@@](=O)CC(=O)NCc1cccs1

---

29
C12H14ClNS
C -2.778 0.916 -1.533
C -1.857 0.976 -0.572
C -0.631 0.122 -0.548
S 0.878 1.142 -0.794
C 0.557 1.807 -2.379
C 1.505 2.126 -3.268
C 2.959 1.903 -3.064
Cl 3.668 1.082 -4.495
C -0.457 -0.612 0.757
C -0.484 -2.003 0.791
C -0.352 -2.695 1.987
C -0.184 -2.005 3.187
N -0.115 -2.691 4.400
C -0.152 -0.610 3.158
C -0.287 0.074 1.959
H -2.678 0.224 -2.361
H -3.656 1.545 -1.511
H -1.969 1.674 0.251
H -0.669 -0.600 -1.364
H -0.485 2.010 -2.596
H 1.208 2.589 -4.200
H 3.151 1.265 -2.206
H 3.508 2.834 -2.956
H -0.609 -2.557 -0.131
H -0.382 -3.778 1.991
H 0.214 -3.640 4.324
H 0.367 -2.195 5.132
H -0.023 -0.059 4.082
H -0.247 1.156 1.961

Bonds of each atom but hydrogen, with their lengths:
C1: C2 1.332, H16 1.084, H17 1.080
C2: C1 1.332, C3 1.494, H18 1.085
C3: C2 1.494, S4 1.838, C9 1.507, H19 1.090
S4: C3 1.838, C5 1.749
C5: S4 1.749, C6 1.338, H20 1.084
C6: C5 1.338, C7 1.485, H21 1.082
C7: C6 1.485, Cl8 1.796, H22 1.086, H23 1.086
Cl8: C7 1.796
C9: C3 1.507, C10 1.392, C15 1.394
C10: C9 1.392, C11 1.388, H24 1.083
C11: C10 1.388, C12 1.394, H25 1.083
C12: C11 1.394, N13 1.395, C14 1.396
N13: C12 1.395, H26 1.007, H27 1.007
C14: C12 1.396, C15 1.387, H28 1.084
C15: C9 1.394, C14 1.387, H29 1.083

Double bonds: C1=C2, C5=C6
Aromatic bonds: C9:C10, C9:C15, C10:C11, C11:C12, C12:C14, C14:C15

C3 [C@@H]: H19, S4, C9 clockwise seen from C2
C5=C6 Z: S4 and C7 on the same side

SMILES: C=C[C@@H](S/C=C\CCl)c1ccc(N)cc1

---

21
C5H12O2S2
C -1.126 0.135 3.169
S -0.608 -0.858 1.768
O 0.128 -2.033 2.306
C 0.649 0.297 1.180
C 1.428 -0.336 0.033
C 0.610 -0.542 -1.238
S 0.322 1.020 -2.096
C -0.716 0.338 -3.392
O -0.565 1.845 -1.236
H -0.266 0.309 3.812
H -1.545 1.072 2.806
H -1.884 -0.434 3.700
H 0.144 1.211 0.873
H 1.307 0.485 2.030
H 2.298 0.287 -0.189
H 1.806 -1.303 0.368
H 1.145 -1.180 -1.943
H -0.367 -0.983 -1.027
H -0.140 -0.366 -3.989
H -1.039 1.174 -4.007
H -1.576 -0.144 -2.932

Bonds of each atom but hydrogen, with their lengths:
C1: S2 1.794, H10 1.088, H11 1.089, H12 1.086
S2: C1 1.794, O3 1.487, C4 1.805
O3: S2 1.487
C4: S2 1.805, C5 1.524, H13 1.088, H14 1.091
C5: C4 1.524, C6 1.525, H15 1.093, H16 1.091
C6: C5 1.525, S7 1.805, H17 1.091, H18 1.092
S7: C6 1.805, C8 1.795, O9 1.486
C8: S7 1.795, H19 1.088, H20 1.087, H21 1.088
O9: S7 1.486

Double bonds: S2=O3, S7=O9

SMILES: C[S@](=O)CCC[S@@](C)=O